# Bonds broken and formed (computed, isolated molecules, 298.15 K, bond dissociation enthalpies in kJ/mol, from a machine-learned potential, ±2 kJ/mol)

CS(=O)(=O)CCCCC(=O)O + O → CS(=O)(=O)CCCCO + O=CO: ΔH 72.7 kJ/mol
  broken: C-C in CS(=O)(=O)CCCCC(=O)O 392.3, O-H in O 496.4
  formed: C-O in CS(=O)(=O)CCCCO 404.4, C-H in O=CO 411.6